Boat cut from lithium fluoride, Li16F16, heated, 1.5 ps at each temperature, computed:

| temperature (K) | bonds left from before heating | pieces | outcome |
| --- | --- | --- | --- |
| 300 | 98% | 1 | bends but holds |
| 700 | 79% | 1 | rearranges |
| 1100 | 58% | 1 | loses its order |
| 1600 | 38% | 1 | loses its order |
| 2200 | 10% | 1 | loses its order |

* * *

Elephant cut from silicon, H70Si82, heated, 1.5 ps at each temperature:

temperature (K): 300, 700, 1100, 1600, 2200
bonds left from before heating: 100%, 100%, 100%, 100%, 98%
pieces: 1, 1, 1, 1, 1
outcome: holds its shape, holds its shape, holds its shape, holds its shape, holds its shape

* * *

Wagon cut from potassium bromide, K30Br30, heated, 1.5 ps at each temperature:

temperature (K),bonds left from before heating,pieces,outcome
300,100%,1,bends but holds
700,94%,1,bends but holds
1100,80%,1,rearranges
1600,62%,1,loses its order and draws into a ball
2200,45%,1,loses its order and draws into a ball

Relaxed (Å):
K (-2.88, -7.91, -4.92); Br (-4.04, -8.45, -2.14); Br (-3.84, -4.91, -4.98); K (-4.46, -5.37, -1.90); K (-4.47, -1.66, -4.29); Br (-5.04, -2.39, -1.26); K (-3.03, -2.66, 1.18); Br (-2.27, -4.12, 3.77); Br (-4.77, 1.45, -3.46); K (-4.77, 0.63, -0.38); Br (-3.93, 0.04, 2.62); K (-4.21, 4.36, -2.16); Br (-4.01, 5.41, 1.00); Br (-5.23, 7.20, -3.05); K (-4.61, 8.22, -0.19); Br (0.13, -7.41, -3.88); K (-1.23, -7.96, -0.94); K (-0.83, -4.37, -4.34); Br (-1.21, -4.65, -1.02); Br (-1.37, -1.31, -4.59); K (0.07, -1.49, -1.81); Br (0.01, -1.38, 1.25); K (-1.59, 1.81, -3.69); Br (-2.09, 2.41, -0.50); K (-2.72, 2.92, 2.64); Br (-1.09, 5.03, -3.52); K (-1.05, 5.79, -0.28); K (-2.35, 7.91, -3.87); Br (-1.68, 8.81, -1.00); K (-1.25, -1.09, 4.22); Br (0.06, 1.89, 3.90); Br (1.65, -8.33, 0.04); K (0.42, -4.48, 2.39); Br (1.78, -2.46, 4.58); K (2.92, 0.54, 4.35); Br (1.29, 1.33, -2.49); K (0.81, 1.86, 0.72); K (2.08, 4.31, -2.90); Br (1.91, 4.89, 0.19); K (2.86, -9.07, -2.84); Br (5.42, -10.30, -1.56); Br (4.67, -6.42, -2.69); K (4.80, -7.92, 0.52); K (1.98, -5.49, -1.36); Br (3.57, -5.03, 1.59); K (4.44, -4.11, 4.51); Br (3.05, -2.55, -1.64); K (3.17, -1.86, 1.53); Br (5.56, -1.33, 3.88); K (4.21, 0.38, -1.96); Br (3.92, 1.21, 1.26); Br (5.17, 3.35, -2.70); K (4.95, 4.15, 0.41); K (7.37, -8.04, -2.30); Br (7.57, -6.38, 0.29); K (5.91, -3.97, -0.91); Br (7.06, -0.85, -1.16); K (7.05, 0.39, 1.77); K (7.96, 2.09, -1.99); Br (7.93, 3.24, 0.87)